Bond lengths and angles (computed, isolated molecules, atoms numbered as in the SMILES, hydrogens last)

OC[C@H]1CC[C@H]2CO[C@H](CO)[C@H]3CCC[C@@]123:

bond: length (Å)
- O1-C2: 1.424
- C2-C3: 1.513
- C3-C4: 1.551
- C4-C5: 1.548
- C5-C6: 1.522
- C6-C7: 1.506
- C7-O8: 1.421
- O8-C9: 1.426
- C9-C10: 1.514
- C10-O11: 1.413
- C9-C12: 1.537
- C12-C13: 1.533
- C13-C14: 1.545
- C14-C15: 1.544
- C15-C16: 1.544
- C16-C3: 1.547
- C16-C6: 1.533
- C16-C12: 1.534

angle: value (degrees)
- O1-C2-C3: 109.5
- C2-C3-C4: 110.6
- C2-C3-C16: 120.4
- C4-C3-C16: 102.6
- C3-C4-C5: 106.5
- C4-C5-C6: 102.7
- C5-C6-C7: 120.5
- C5-C6-C16: 103.3
- C7-C6-C16: 112.8
- C6-C7-O8: 108.1
- C7-O8-C9: 113.0
- O8-C9-C10: 104.1
- O8-C9-C12: 114.3
- C10-C9-C12: 112.2

OC[C@H]1CC[C@H]2CO[C@@H](CO)[C@@H]3CCC[C@]123:

bond: length (Å)
- O1-C2: 1.425
- C2-C3: 1.512
- C3-C4: 1.532
- C4-C5: 1.540
- C5-C6: 1.539
- C6-C7: 1.514
- C7-O8: 1.416
- O8-C9: 1.421
- C9-C10: 1.514
- C10-O11: 1.412
- C9-C12: 1.528
- C12-C13: 1.541
- C13-C14: 1.546
- C14-C15: 1.538
- C15-C16: 1.533
- C16-C3: 1.544
- C16-C6: 1.540
- C16-C12: 1.548

angle: value (degrees)
- O1-C2-C3: 106.9
- C2-C3-C4: 112.9
- C2-C3-C16: 118.0
- C4-C3-C16: 104.4
- C3-C4-C5: 105.2
- C4-C5-C6: 106.0
- C5-C6-C7: 113.0
- C5-C6-C16: 105.5
- C7-C6-C16: 112.9
- C6-C7-O8: 110.7
- C7-O8-C9: 111.4
- O8-C9-C10: 104.5
- O8-C9-C12: 112.6
- C10-C9-C12: 112.4

OC/C=C/[C@]12CCNC[C@H]1CCS[C@@H]2NO:

bond: length (Å)
- O1-C2: 1.412
- C2-C3: 1.502
- C3=C4: 1.333
- C4-C5: 1.518
- C5-C6: 1.539
- C6-C7: 1.520
- C7-N8: 1.457
- N8-C9: 1.459
- C9-C10: 1.532
- C10-C11: 1.533
- C11-C12: 1.516
- C12-S13: 1.806
- S13-C14: 1.810
- C14-N15: 1.461
- N15-O16: 1.435
- C10-C5: 1.548
- C14-C5: 1.553

angle: value (degrees)
- O1-C2-C3: 114.4
- C2-C3-C4: 124.3
- C3-C4-C5: 128.5
- C4-C5-C6: 107.4
- C4-C5-C10: 113.0
- C4-C5-C14: 105.3
- C6-C5-C10: 109.4
- C6-C5-C14: 108.7
- C10-C5-C14: 112.8
- C5-C6-C7: 111.5
- C6-C7-N8: 108.9
- C7-N8-C9: 110.9
- N8-C9-C10: 109.9
- C9-C10-C11: 108.6

OC/C=C/[C@]12CCNC[C@@H]1CCS[C@H]2NO:

bond: length (Å)
- O1-C2: 1.425
- C2-C3: 1.495
- C3=C4: 1.334
- C4-C5: 1.516
- C5-C6: 1.540
- C6-C7: 1.523
- C7-N8: 1.459
- N8-C9: 1.457
- C9-C10: 1.523
- C10-C11: 1.526
- C11-C12: 1.519
- C12-S13: 1.810
- S13-C14: 1.816
- C14-N15: 1.462
- N15-O16: 1.436
- C10-C5: 1.550
- C14-C5: 1.550

angle: value (degrees)
- O1-C2-C3: 111.9
- C2-C3-C4: 122.6
- C3-C4-C5: 126.7
- C4-C5-C6: 111.3
- C4-C5-C10: 111.2
- C4-C5-C14: 106.3
- C6-C5-C10: 107.0
- C6-C5-C14: 110.0
- C10-C5-C14: 111.0
- C5-C6-C7: 112.2
- C6-C7-N8: 108.8
- C7-N8-C9: 111.5
- N8-C9-C10: 109.8
- C9-C10-C11: 111.3